## Reaction enthalpies from bond strengths, computed (isolated molecules, 298.15 K, bond dissociation enthalpies in kcal/mol, machine-learned potential, ±0.5 kcal/mol)

CCC=CC(=O)CBr + hydrogen peroxide (OO) -> O=C(C=CCO)CBr + methanol (CO)
Broken: C-C in CCC=CC(=O)CBr 72.4, O-O in hydrogen peroxide (OO) 50.1
Formed: C-O in O=C(C=CCO)CBr 76.2, C-O in methanol (CO) 91.8
ΔH = 122.5 - 168.0 = -45.5 kcal/mol